## Heats of reaction (computed, gas phase, 298.15 K, ±1.2 kcal/mol)

reaction	type	ΔH (kcal/mol)
COC(=O)OC(=O)OB(OC(C)C(F)Cl)n1nnnc1OC(F)(F)F + Cl → COC(=O)OC(=O)OB(OC(C)CF)n1nnnc1OC(F)(F)F + ClCl	reverse of the chlorination of a saturated carbon	31.5